Conformers (calculated, isolated molecules, atoms numbered as in the SMILES, hydrogens last, from a machine-learned potential, ±0.1 kcal/mol)

OC/C(=N\c1nnsn1)n1nnnc1Br:

| conformer | shape | ΔE (kcal/mol) |
| --- | --- | --- |
| 1 | H16-O1-C2-C3 71°; O1-C2-C3-N4 -89°; C3-N4-C5-N6 43°; C2-C3-N10-N11 29°; hydrogen bond O1-H···N6 2.11 Å | 0.00 |
| 2 | H16-O1-C2-C3 -77°; O1-C2-C3-N4 -127°; C3-N4-C5-N6 -49°; C2-C3-N10-N11 17°; hydrogen bond O1-H···N11 2.18 Å | 0.51 |
| 3 | H16-O1-C2-C3 -77°; O1-C2-C3-N4 9°; C3-N4-C5-N6 56°; C2-C3-N10-N11 5°; hydrogen bond O1-H···N6 2.13 Å | 1.04 |
| 4 | H16-O1-C2-C3 -70°; O1-C2-C3-N4 82°; C3-N4-C5-N6 -42°; C2-C3-N10-N11 -145°; hydrogen bond O1-H···N6 2.02 Å | 4.16 |

OC[C@@H](/C(=N/c1ccccc1)[C@@H]1CCS[C@H]2CCN[C@@H]21)C(F)(F)F:

| conformer | shape | ΔE (kcal/mol) |
| --- | --- | --- |
| 1 | H25-O1-C2-C3 48°; O1-C2-C3-C4 -69°; C2-C3-C4-N5 43°; C4-N5-C6-C7 102°; C3-C4-C12-C13 -147°; C4 on C12 axial; C17 on C16 equatorial; N19 on C20 equatorial; hydrogen bond O1-H···N5 2.02 Å | 0.00 |
| 2 | H25-O1-C2-C3 54°; O1-C2-C3-C4 -70°; C2-C3-C4-N5 35°; C4-N5-C6-C7 -107°; C3-C4-C12-C13 -147°; hydrogen bond O1-H···N5 2.04 Å | 1.20 |
| 3 | H25-O1-C2-C3 -73°; O1-C2-C3-C4 61°; C2-C3-C4-N5 11°; C4-N5-C6-C7 108°; C3-C4-C12-C13 29°; hydrogen bond O1-H···N5 2.16 Å | 2.08 |
| 4 | H25-O1-C2-C3 -48°; O1-C2-C3-C4 -37°; C2-C3-C4-N5 86°; C4-N5-C6-C7 87°; C3-C4-C12-C13 56° | 2.16 |
| 5 | H25-O1-C2-C3 -177°; O1-C2-C3-C4 71°; C2-C3-C4-N5 64°; C4-N5-C6-C7 102°; C3-C4-C12-C13 94° | 2.35 |

OC[C@@H](/C(=N/c1ccccc1)[C@@H]1CCS[C@H]2CCN[C@H]21)C(F)(F)F:

| conformer | shape | ΔE (kcal/mol) |
| --- | --- | --- |
| 1 | H25-O1-C2-C3 35°; O1-C2-C3-C4 57°; C2-C3-C4-N5 55°; C4-N5-C6-C7 81°; C3-C4-C12-C13 -150°; hydrogen bond O1-H···N19 1.95 Å | 0.00 |
| 2 | H25-O1-C2-C3 54°; O1-C2-C3-C4 -68°; C2-C3-C4-N5 31°; C4-N5-C6-C7 85°; C3-C4-C12-C13 -143°; hydrogen bond O1-H···N5 2.04 Å | 1.52 |
| 3 | H25-O1-C2-C3 39°; O1-C2-C3-C4 -66°; C2-C3-C4-N5 55°; C4-N5-C6-C7 108°; C3-C4-C12-C13 59°; hydrogen bond O1-H···N5 1.99 Å | 1.70 |
| 4 | H25-O1-C2-C3 44°; O1-C2-C3-C4 -69°; C2-C3-C4-N5 52°; C4-N5-C6-C7 117°; C3-C4-C12-C13 61°; hydrogen bond O1-H···N5 1.98 Å | 1.79 |
| 5 | H25-O1-C2-C3 63°; O1-C2-C3-C4 -70°; C2-C3-C4-N5 16°; C4-N5-C6-C7 -105°; C3-C4-C12-C13 39°; hydrogen bond O1-H···N5 2.07 Å | 3.05 |

OC[C@@H](/C(=N/c1ccccc1)[C@H]1CCS[C@H]2CCN[C@@H]21)C(F)(F)F:

| conformer | shape | ΔE (kcal/mol) |
| --- | --- | --- |
| 1 | H25-O1-C2-C3 77°; O1-C2-C3-C4 -39°; C2-C3-C4-N5 96°; C4-N5-C6-C7 99°; C3-C4-C12-C13 -59°; C4 on C12 equatorial; C17 on C16 equatorial; N19 on C20 equatorial; hydrogen bond O1-H···N19 1.95 Å | 0.00 |
| 2 | H25-O1-C2-C3 -64°; O1-C2-C3-C4 71°; C2-C3-C4-N5 62°; C4-N5-C6-C7 -78°; C3-C4-C12-C13 -62°; hydrogen bond O1-H···N19 1.95 Å | 1.03 |
| 3 | H25-O1-C2-C3 54°; O1-C2-C3-C4 -68°; C2-C3-C4-N5 30°; C4-N5-C6-C7 87°; C3-C4-C12-C13 95°; C4 on C12 equatorial; C17 on C16 equatorial; N19 on C20 equatorial; hydrogen bond O1-H···N5 2.03 Å | 1.03 |
| 4 | H25-O1-C2-C3 174°; O1-C2-C3-C4 170°; C2-C3-C4-N5 58°; C4-N5-C6-C7 -82°; C3-C4-C12-C13 -63°; C4 on C12 equatorial; C17 on C16 equatorial; N19 on C20 equatorial | 1.53 |
| 5 | H25-O1-C2-C3 -57°; O1-C2-C3-C4 -49°; C2-C3-C4-N5 111°; C4-N5-C6-C7 93°; C3-C4-C12-C13 106°; C4 on C12 equatorial; C17 on C16 equatorial; N19 on C20 equatorial | 4.36 |

OC[C@@H](C(F)F)C(F)(F)[C@@H]1CCNC1:

| conformer | shape | ΔE (kcal/mol) |
| --- | --- | --- |
| 1 | H15-O1-C2-C3 -180°; O1-C2-C3-C4 154°; C2-C3-C4-F5 45°; C2-C3-C7-F8 -178°; C3-C7-C10-C11 177° | 0.00 |
| 2 | H15-O1-C2-C3 -179°; O1-C2-C3-C4 65°; C2-C3-C4-F5 77°; C2-C3-C7-F8 -45°; C3-C7-C10-C11 -65° | 0.26 |
| 3 | H15-O1-C2-C3 -61°; O1-C2-C3-C4 -46°; C2-C3-C4-F5 -154°; C2-C3-C7-F8 64°; C3-C7-C10-C11 -65° | 0.52 |
| 4 | H15-O1-C2-C3 -66°; O1-C2-C3-C4 82°; C2-C3-C4-F5 62°; C2-C3-C7-F8 -46°; C3-C7-C10-C11 -172° | 0.55 |
| 5 | H15-O1-C2-C3 87°; O1-C2-C3-C4 147°; C2-C3-C4-F5 176°; C2-C3-C7-F8 169°; C3-C7-C10-C11 51°; hydrogen bond O1-H···N13 1.81 Å | 1.10 |

OC[C@@H](C(F)F)C(F)(F)[C@H]1CCNC1:

| conformer | shape | ΔE (kcal/mol) |
| --- | --- | --- |
| 1 | H15-O1-C2-C3 60°; O1-C2-C3-C4 -80°; C2-C3-C4-F5 -74°; C2-C3-C7-F8 -82°; C3-C7-C10-C11 63° | 0.00 |
| 2 | H15-O1-C2-C3 -65°; O1-C2-C3-C4 81°; C2-C3-C4-F5 -56°; C2-C3-C7-F8 62°; C3-C7-C10-C11 -53° | 1.06 |
| 3 | H15-O1-C2-C3 179°; O1-C2-C3-C4 158°; C2-C3-C4-F5 -73°; C2-C3-C7-F8 176°; C3-C7-C10-C11 162° | 1.51 |
| 4 | H15-O1-C2-C3 173°; O1-C2-C3-C4 -54°; C2-C3-C4-F5 -174°; C2-C3-C7-F8 60°; C3-C7-C10-C11 179° | 1.76 |
| 5 | H15-O1-C2-C3 51°; O1-C2-C3-C4 157°; C2-C3-C4-F5 -73°; C2-C3-C7-F8 179°; C3-C7-C10-C11 177° | 2.31 |